Acidities, calculated (isolated molecules, 298.15 K, from a machine-learned potential, ±0.02 eV)

CC1(CO)CCCO1

ion formed: atom, deprotonation enthalpy (eV)
- CC1(C[O-])CCCO1: O, 16.215

O=C(CS)NCF

- O=C(C[S-])NCF: S, 14.558
- O=C(CS)[N-]CF: N, 14.973
- O=C([CH-]S)NCF: C, 15.378

C=CC1(C)CNC(C#CO)CSC1Cl

- C=CC1(C)CNC(C#C[O-])CSC1Cl: O, 13.893
- C=CC1(C)C[N-]C(C#CO)CSC1Cl: N, 16.145

NC(=O)C1COC(Cc2ccccc2)C1

- [NH-]C(=O)C1COC(Cc2ccccc2)C1: N, 15.329
- NC(=O)[C-]1COC(Cc2ccccc2)C1: C, 15.921

C#CC(N)C(=O)OCC#N

- C#C[C-](N)C(=O)OCC#N: C, 14.810
- C#CC(N)C(=O)O[CH-]C#N: C, 15.608
- [C-]#CC(N)C(=O)OCC#N: C, 15.784
- C#CC([NH-])C(=O)OCC#N: N, 16.089

C[Si](C)(C)CC(O)CO

- C[Si](C)(C)CC(O)C[O-]: O, 15.664

N#CCNC(=O)C(N)F

- N#CC[N-]C(=O)C(N)F: N, 14.595
- N#C[CH-]NC(=O)C(N)F: C, 15.606
- N#CCNC(=O)[C-](N)F: C, 15.922